Bonds broken and formed (calculated, gas phase, 298.15 K, bond dissociation enthalpies in kJ/mol, machine-learned potential, ±2 kJ/mol):

CC#CCNC(C)=O + hydrogen bromide (Br) → bromomethane (CBr) + C#CCNC(C)=O: ΔH 40.1 kJ/mol
  broken: C-C in CC#CCNC(C)=O 528.4, Br-H in hydrogen bromide (Br) 364.7
  formed: C-Br in bromomethane (CBr) 293.5, C-H in C#CCNC(C)=O 559.5

CC(=O)CC(=O)NCC#N + ammonia (N) → N#CCNC(=O)CC(N)=O + methane (C): ΔH -53.3 kJ/mol
  broken: C-C in CC(=O)CC(=O)NCC#N 364.4, N-H in ammonia (N) 448.6
  formed: C-N in N#CCNC(=O)CC(N)=O 428.3, C-H in methane (C) 438.0

CC(=O)CC(=O)NCC(F)(F)F + hydrogen bromide (Br) → CC(=O)CC(=O)NCBr + fluoroform (FC(F)F): ΔH 36.9 kJ/mol
  broken: C-C in CC(=O)CC(=O)NCC(F)(F)F 386.8, Br-H in hydrogen bromide (Br) 364.7
  formed: C-Br in CC(=O)CC(=O)NCBr 268.5, C-H in fluoroform (FC(F)F) 446.1